# Calculated tautomers (isolated molecules, 298.15 K, ±0.7 kcal/mol)

{"tautomer_a": "COC(O)=COC(=O)c1cccc(CO)c1", "tautomer_b": "COC(=O)COC(=O)c1cccc(CO)c1", "delta_h_a_to_b_kcal_per_mol": -27.4, "delta_g_a_to_b_kcal_per_mol": -26.9, "b_at_equilibrium": ">99"}
{"tautomer_a": "COC(O)=COC(=O)c1cccc(F)c1", "tautomer_b": "COC(=O)COC(=O)c1cccc(F)c1", "delta_h_a_to_b_kcal_per_mol": -27.0, "delta_g_a_to_b_kcal_per_mol": -26.8, "b_at_equilibrium": ">99"}
{"tautomer_a": "COC(O)=COC(=O)c1cccc(N(C)C)c1", "tautomer_b": "COC(=O)COC(=O)c1cccc(N(C)C)c1", "delta_h_a_to_b_kcal_per_mol": -27.0, "delta_g_a_to_b_kcal_per_mol": -26.8, "b_at_equilibrium": ">99"}
{"tautomer_a": "COC(O)=COC(=O)c1cccc(N)c1", "tautomer_b": "COC(=O)COC(=O)c1cccc(N)c1", "delta_h_a_to_b_kcal_per_mol": -27.5, "delta_g_a_to_b_kcal_per_mol": -27.0, "b_at_equilibrium": ">99"}
{"tautomer_a": "COC(O)=COC(=O)c1cccc(OC)c1", "tautomer_b": "COC(=O)COC(=O)c1cccc(OC)c1", "delta_h_a_to_b_kcal_per_mol": -26.9, "delta_g_a_to_b_kcal_per_mol": -26.7, "b_at_equilibrium": ">99"}
{"tautomer_a": "COC(O)=COC(=O)C1=CC=CC(=S)C1", "tautomer_b": "COC(=O)COC(=O)c1cccc(S)c1", "delta_h_a_to_b_kcal_per_mol": -51.4, "delta_g_a_to_b_kcal_per_mol": -51.3, "b_at_equilibrium": ">99"}
{"tautomer_a": "COC(=O)COC(=O)C1=CC=CC(=S)C1", "tautomer_b": "COC(=O)COC(=O)c1cccc(S)c1", "delta_h_a_to_b_kcal_per_mol": -24.5, "delta_g_a_to_b_kcal_per_mol": -24.5, "b_at_equilibrium": ">99"}
{"tautomer_a": "COC(O)=COC(=O)c1cccc(S)c1", "tautomer_b": "COC(=O)COC(=O)c1cccc(S)c1", "delta_h_a_to_b_kcal_per_mol": -27.6, "delta_g_a_to_b_kcal_per_mol": -27.1, "b_at_equilibrium": ">99"}
{"tautomer_a": "COC(O)=COC(=O)c1cccc(SC)c1", "tautomer_b": "COC(=O)COC(=O)c1cccc(SC)c1", "delta_h_a_to_b_kcal_per_mol": -27.4, "delta_g_a_to_b_kcal_per_mol": -27.0, "b_at_equilibrium": ">99"}
{"tautomer_a": "COC(=O)c1cccc(C(=O)OC=C(N)O)c1", "tautomer_b": "COC(=O)c1cccc(C(=O)OCC(N)=O)c1", "delta_h_a_to_b_kcal_per_mol": -24.0, "delta_g_a_to_b_kcal_per_mol": -23.4, "b_at_equilibrium": ">99"}
{"tautomer_a": "COC(=O)c1cccc(C(=O)OCC(=N)O)c1", "tautomer_b": "COC(=O)c1cccc(C(=O)OCC(N)=O)c1", "delta_h_a_to_b_kcal_per_mol": -11.5, "delta_g_a_to_b_kcal_per_mol": -11.4, "b_at_equilibrium": ">99"}
{"tautomer_a": "COC(=O)c1cccc(C(=O)OC=CO)c1", "tautomer_b": "COC(=O)c1cccc(C(=O)OCC=O)c1", "delta_h_a_to_b_kcal_per_mol": -6.4, "delta_g_a_to_b_kcal_per_mol": -6.2, "b_at_equilibrium": ">99"}
{"tautomer_a": "COC(=O)c1cccc(C(=O)OCN=C(C)O)c1", "tautomer_b": "COC(=O)c1cccc(C(=O)OCNC(C)=O)c1", "delta_h_a_to_b_kcal_per_mol": -14.6, "delta_g_a_to_b_kcal_per_mol": -15.2, "b_at_equilibrium": ">99"}
{"tautomer_a": "C=C(O)NCOC(=O)c1cccc(C(=O)OC)c1", "tautomer_b": "COC(=O)c1cccc(C(=O)OCNC(C)=O)c1", "delta_h_a_to_b_kcal_per_mol": -23.6, "delta_g_a_to_b_kcal_per_mol": -24.5, "b_at_equilibrium": ">99"}
{"tautomer_a": "C=C(O)OCOC(=O)c1cccc(C(=O)OC)c1", "tautomer_b": "COC(=O)c1cccc(C(=O)OCOC(C)=O)c1", "delta_h_a_to_b_kcal_per_mol": -25.6, "delta_g_a_to_b_kcal_per_mol": -26.3, "b_at_equilibrium": ">99"}
{"tautomer_a": "C=C(O)c1cccc(C(=O)OCOC)c1", "tautomer_b": "COCOC(=O)c1cccc(C(C)=O)c1", "delta_h_a_to_b_kcal_per_mol": -12.6, "delta_g_a_to_b_kcal_per_mol": -12.5, "b_at_equilibrium": ">99"}